# Calculated reaction energies (gas phase, 298.15 K, from a machine-learned potential, ±4 kJ/mol)

reaction,type,ΔH (kJ/mol)
CC(=O)Nc1c[nH]c2cc(C(=O)OCCl)ccc12 + Cl (hydrogen chloride) → COC(=O)c1ccc2c(NC(C)=O)c[nH]c2c1 + ClCl (chlorine),reverse of the chlorination of a saturated carbon,118.7
COC(=O)c1ccc2c(O)c[nH]c2c1Cl + Cl (hydrogen chloride) → COC(=O)c1ccc2c(O)c[nH]c2c1 + ClCl (chlorine),reverse of the chlorination of the aromatic ring,105.3
CC(=O)Oc1c[nH]c2cc(C(=O)OCCl)ccc12 + Cl (hydrogen chloride) → COC(=O)c1ccc2c(OC(C)=O)c[nH]c2c1 + ClCl (chlorine),reverse of the chlorination of a saturated carbon,113.4
COC(=O)c1cc2[nH]cc(SC)c2cc1Cl + Cl (hydrogen chloride) → COC(=O)c1ccc2c(SC)c[nH]c2c1 + ClCl (chlorine),reverse of the chlorination of the aromatic ring,97.7